# Computed bond lengths and angles (gas phase, atoms numbered as in the SMILES, hydrogens last)

## COc1ccc2c(c1)SCCC[C@@H]2[C@@H](O)c1ccccn1

bond: length (Å)
C1-O2: 1.414
O2-C3: 1.360
C3:C4: 1.394
C4:C5: 1.384
C5:C6: 1.401
C6:C7: 1.399
C7:C8: 1.400
C7-S9: 1.770
S9-C10: 1.815
C10-C11: 1.521
C11-C12: 1.524
C12-C13: 1.539
C13-C14: 1.538
C14-O15: 1.409
C14-C16: 1.516
C16:C17: 1.395
C17:C18: 1.384
C18:C19: 1.392
C19:C20: 1.385
C20:N21: 1.338
C8:C3: 1.389
N21:C16: 1.332
C13-C6: 1.512

angle: value (degrees)
C1-O2-C3: 116.8
O2-C3-C4: 116.2
O2-C3-C8: 124.4
C4-C3-C8: 119.5
C3-C4-C5: 120.1
C4-C5-C6: 121.8
C5-C6-C7: 117.3
C5-C6-C13: 122.2
C7-C6-C13: 120.5
C6-C7-C8: 121.5
C6-C7-S9: 121.9
C8-C7-S9: 116.6
C7-C8-C3: 119.8
C7-S9-C10: 101.1

## COc1ccc2c(c1)SCCC[C@@H]2[C@H](O)c1ccccn1

bond: length (Å)
C1-O2: 1.414
O2-C3: 1.360
C3:C4: 1.395
C4:C5: 1.383
C5:C6: 1.401
C6:C7: 1.398
C7:C8: 1.401
C7-S9: 1.770
S9-C10: 1.817
C10-C11: 1.521
C11-C12: 1.525
C12-C13: 1.540
C13-C14: 1.531
C14-O15: 1.409
C14-C16: 1.518
C16:C17: 1.395
C17:C18: 1.384
C18:C19: 1.392
C19:C20: 1.385
C20:N21: 1.337
C8:C3: 1.389
N21:C16: 1.333
C13-C6: 1.512

angle: value (degrees)
C1-O2-C3: 116.8
O2-C3-C4: 116.2
O2-C3-C8: 124.4
C4-C3-C8: 119.4
C3-C4-C5: 120.2
C4-C5-C6: 121.8
C5-C6-C7: 117.1
C5-C6-C13: 122.6
C7-C6-C13: 120.3
C6-C7-C8: 121.6
C6-C7-S9: 121.5
C8-C7-S9: 116.9
C7-C8-C3: 119.8
C7-S9-C10: 100.4